Effects of one substituent, calculated (isolated molecules, 298.15 K, ±2 kJ/mol):

Bond dissociation enthalpy:

substituent: molecule | product | bond dissociation enthalpy (kJ/mol)
carboxy: O=C(O)CCc1cccc(C2CC2)c1 | O=C(O)CCc1[c]ccc(C2CC2)c1 + [H] | 469.3
acetyl: CC(=O)CCc1cccc(C2CC2)c1 | CC(=O)CCc1[c]ccc(C2CC2)c1 + [H] | 470.0
methoxy: COCCc1cccc(C2CC2)c1 | COCCc1[c]ccc(C2CC2)c1 + [H] | 471.5
aminomethyl: NCCCc1cccc(C2CC2)c1 | NCCCc1[c]ccc(C2CC2)c1 + [H] | 471.7
methoxycarbonyl: COC(=O)CCc1cccc(C2CC2)c1 | COC(=O)CCc1[c]ccc(C2CC2)c1 + [H] | 471.9
isopropyl: CC(C)CCc1cccc(C2CC2)c1 | CC(C)CCc1[c]ccc(C2CC2)c1 + [H] | 472.0
methylthio: CSCCc1cccc(C2CC2)c1 | CSCCc1[c]ccc(C2CC2)c1 + [H] | 472.0
methylsulfonyl: CS(=O)(=O)CCc1cccc(C2CC2)c1 | CS(=O)(=O)CCc1[c]ccc(C2CC2)c1 + [H] | 472.1
ethynyl: C#CCCc1cccc(C2CC2)c1 | C#CCCc1[c]ccc(C2CC2)c1 + [H] | 472.1
mercapto: SCCc1cccc(C2CC2)c1 | SCCc1[c]ccc(C2CC2)c1 + [H] | 472.1
amino: NCCc1cccc(C2CC2)c1 | NCCc1[c]ccc(C2CC2)c1 + [H] | 472.2
cyclopropyl: c1cc(CCC2CC2)cc(C2CC2)c1 | [c]1ccc(C2CC2)cc1CCC1CC1 + [H] | 472.2
methyl: CCCc1cccc(C2CC2)c1 | CCCc1[c]ccc(C2CC2)c1 + [H] | 472.3
H: CCc1cccc(C2CC2)c1 | CCc1[c]ccc(C2CC2)c1 + [H] | 472.4
nitro: O=[N+]([O-])CCc1cccc(C2CC2)c1 | O=[N+]([O-])CCc1[c]ccc(C2CC2)c1 + [H] | 472.5
acetoxy: CC(=O)OCCc1cccc(C2CC2)c1 | CC(=O)OCCc1[c]ccc(C2CC2)c1 + [H] | 472.6
dimethylamino: CN(C)CCc1cccc(C2CC2)c1 | CN(C)CCc1[c]ccc(C2CC2)c1 + [H] | 472.6
hydroxy: OCCc1cccc(C2CC2)c1 | OCCc1[c]ccc(C2CC2)c1 + [H] | 472.7
bromo: BrCCc1cccc(C2CC2)c1 | BrCCc1[c]ccc(C2CC2)c1 + [H] | 473.3
fluoro: FCCc1cccc(C2CC2)c1 | FCCc1[c]ccc(C2CC2)c1 + [H] | 473.4

Deprotonation enthalpy:

substituent: molecule | product | deprotonation enthalpy (kJ/mol)
carboxy: O=C(O)CNS(=O)(=O)c1ccccc1 | O=C(O)C[N-]S(=O)(=O)c1ccccc1 | 1369.8
methylsulfonyl: CS(=O)(=O)CNS(=O)(=O)c1ccccc1 | CS(=O)(=O)C[N-]S(=O)(=O)c1ccccc1 | 1370.9
cyano: N#CCNS(=O)(=O)c1ccccc1 | N#CC[N-]S(=O)(=O)c1ccccc1 | 1384.8
carbamoyl: NC(=O)CNS(=O)(=O)c1ccccc1 | NC(=O)C[N-]S(=O)(=O)c1ccccc1 | 1391.2
trifluoromethyl: O=S(=O)(NCC(F)(F)F)c1ccccc1 | O=S(=O)([N-]CC(F)(F)F)c1ccccc1 | 1393.3
acetamido: CC(=O)NCNS(=O)(=O)c1ccccc1 | CC(=O)NC[N-]S(=O)(=O)c1ccccc1 | 1404.8
fluoro: O=S(=O)(NCF)c1ccccc1 | O=S(=O)([N-]CF)c1ccccc1 | 1405.9
acetyl: CC(=O)CNS(=O)(=O)c1ccccc1 | CC(=O)C[N-]S(=O)(=O)c1ccccc1 | 1409.7
methylthio: CSCNS(=O)(=O)c1ccccc1 | CSC[N-]S(=O)(=O)c1ccccc1 | 1411.6
acetoxy: CC(=O)OCNS(=O)(=O)c1ccccc1 | CC(=O)OC[N-]S(=O)(=O)c1ccccc1 | 1414.0
mercapto: O=S(=O)(NCS)c1ccccc1 | O=S(=O)([N-]CS)c1ccccc1 | 1414.5
hydroxy: O=S(=O)(NCO)c1ccccc1 | O=S(=O)([N-]CO)c1ccccc1 | 1415.1
methoxy: COCNS(=O)(=O)c1ccccc1 | COC[N-]S(=O)(=O)c1ccccc1 | 1418.9
dimethylamino: CN(C)CNS(=O)(=O)c1ccccc1 | CN(C)C[N-]S(=O)(=O)c1ccccc1 | 1426.2
vinyl: C=CCNS(=O)(=O)c1ccccc1 | C=CC[N-]S(=O)(=O)c1ccccc1 | 1428.9
benzyl: O=S(=O)(NCCc1ccccc1)c1ccccc1 | O=S(=O)([N-]CCc1ccccc1)c1ccccc1 | 1430.2
isopropyl: CC(C)CNS(=O)(=O)c1ccccc1 | CC(C)C[N-]S(=O)(=O)c1ccccc1 | 1432.0
cyclopropyl: O=S(=O)(NCC1CC1)c1ccccc1 | O=S(=O)([N-]CC1CC1)c1ccccc1 | 1433.7
methyl: CCNS(=O)(=O)c1ccccc1 | CC[N-]S(=O)(=O)c1ccccc1 | 1438.0
H: CNS(=O)(=O)c1ccccc1 | C[N-]S(=O)(=O)c1ccccc1 | 1441.1

Hydrolysis of the C(=O)-N bond with O:

substituent: molecule | product | reaction enthalpy (kJ/mol)
chloro: CN(C)C(Cl)NC(=O)c1ccccc1 | CN(C)C(N)Cl + O=C(O)c1ccccc1 | 1.5
acetoxy: CC(=O)OC(NC(=O)c1ccccc1)N(C)C | CC(=O)OC(N)N(C)C + O=C(O)c1ccccc1 | 3.6
nitro: CN(C)C(NC(=O)c1ccccc1)[N+](=O)[O-] | CN(C)C(N)[N+](=O)[O-] + O=C(O)c1ccccc1 | 4.5
methylsulfonyl: CN(C)C(NC(=O)c1ccccc1)S(C)(=O)=O | CN(C)C(N)S(C)(=O)=O + O=C(O)c1ccccc1 | 10.3
cyano: CN(C)C(C#N)NC(=O)c1ccccc1 | CN(C)C(N)C#N + O=C(O)c1ccccc1 | 11.9
methoxy: COC(NC(=O)c1ccccc1)N(C)C | COC(N)N(C)C + O=C(O)c1ccccc1 | 13.4
trifluoromethyl: CN(C)C(NC(=O)c1ccccc1)C(F)(F)F | CN(C)C(N)C(F)(F)F + O=C(O)c1ccccc1 | 16.7
methylthio: CSC(NC(=O)c1ccccc1)N(C)C | CSC(N)N(C)C + O=C(O)c1ccccc1 | 16.8
hydroxymethyl: CN(C)C(CO)NC(=O)c1ccccc1 | CN(C)C(N)CO + O=C(O)c1ccccc1 | 20.3
hydroxy: CN(C)C(O)NC(=O)c1ccccc1 | CN(C)C(N)O + O=C(O)c1ccccc1 | 21.2
cyclopropyl: CN(C)C(NC(=O)c1ccccc1)C1CC1 | CN(C)C(N)C1CC1 + O=C(O)c1ccccc1 | 21.6
H: CN(C)CNC(=O)c1ccccc1 | CN(C)CN + O=C(O)c1ccccc1 | 21.8
methyl: CC(NC(=O)c1ccccc1)N(C)C | CC(N)N(C)C + O=C(O)c1ccccc1 | 23.1
dimethylamino: CN(C)C(NC(=O)c1ccccc1)N(C)C | CN(C)C(N)N(C)C + O=C(O)c1ccccc1 | 23.7
vinyl: C=CC(NC(=O)c1ccccc1)N(C)C | C=CC(N)N(C)C + O=C(O)c1ccccc1 | 23.7
formyl: CN(C)C(C=O)NC(=O)c1ccccc1 | CN(C)C(N)C=O + O=C(O)c1ccccc1 | 24.2
amino: CN(C)C(N)NC(=O)c1ccccc1 | CN(C)C(N)N + O=C(O)c1ccccc1 | 24.7
aminomethyl: CN(C)C(CN)NC(=O)c1ccccc1 | CN(C)C(N)CN + O=C(O)c1ccccc1 | 26.1
tert-butyl: CN(C)C(NC(=O)c1ccccc1)C(C)(C)C | CN(C)C(N)C(C)(C)C + O=C(O)c1ccccc1 | 28.2
carboxy: CN(C)C(NC(=O)c1ccccc1)C(=O)O | CN(C)C(N)C(=O)O + O=C(O)c1ccccc1 | 30.3